## Enthalpies of homolysis of CC(C)(C)COC(=O)c1cccc(F)c1 (computed, gas phase, 298.15 K, from a machine-learned potential, ±3 kJ/mol)

bond	radicals formed	enthalpy of homolysis (kJ/mol)
C-F	CC(C)(C)COC(=O)c1c[c]ccc1 + [F]	528.6
C-H	CC(C)(C)COC(=O)c1[c]c(F)ccc1 + [H]	485.9
C-H	CC(C)(C)COC(=O)c1cc[c]c(F)c1 + [H]	482.5
C-H	CC(C)(C)COC(=O)c1[c]ccc(F)c1 + [H]	479.4
C-H	CC(C)(C)COC(=O)c1c[c]cc(F)c1 + [H]	473.9
C-C	CC(C)(C)CO[C]=O + Fc1c[c]ccc1	449.1
C-H	[CH2]C(C)(C)COC(=O)c1cccc(F)c1 + [H]	429.6
C-O	CC(C)(C)C[O] + O=[C]c1cccc(F)c1	420.4
C-H	CC(C)(C)[CH]OC(=O)c1cccc(F)c1 + [H]	413.0
C-O	[CH2]C(C)(C)C + [O]C(=O)c1cccc(F)c1	383.4
C-C	[CH3] + C[C](C)COC(=O)c1cccc(F)c1	369.6
C-C	C[C](C)C + [CH2]OC(=O)c1cccc(F)c1	367.4